# Calculated conformers (isolated molecules, atoms numbered as in the SMILES, hydrogens last, from a machine-learned potential, ±0.4 kJ/mol)

## O=S(=O)(N[C@@]1(F)C[C@H]1Nc1c(CCO)noc1Cl)c1ccccc1

conformer: shape | ΔE (kJ/mol)
1: O1-S2-N4-C5 166°; S2-N4-C5-F6 -94°; C7-C8-N9-C10 -54°; C8-N9-C10-C11 126°; C10-C11-C12-C13 -173°; hydrogen bond O14-H···N15 2.19 Å | 0.0
2: O1-S2-N4-C5 175°; S2-N4-C5-F6 -82°; C7-C8-N9-C10 147°; C8-N9-C10-C11 175°; C10-C11-C12-C13 -170°; hydrogen bond O14-H···N15 2.18 Å | 0.2
3: O1-S2-N4-C5 24°; S2-N4-C5-F6 69°; C7-C8-N9-C10 -96°; C8-N9-C10-C11 -114°; C10-C11-C12-C13 -78°; hydrogen bond N9-H···O1 2.22 Å; hydrogen bond N9-H···O14 2.19 Å | 1.3
4: O1-S2-N4-C5 126°; S2-N4-C5-F6 -78°; C7-C8-N9-C10 140°; C8-N9-C10-C11 64°; C10-C11-C12-C13 63° | 3.7

## O=S(=O)(N[C@@]1(F)CCCCO1)c1ncncn1

1: O1-S2-N4-C5 -178°; S2-N4-C5-F6 -45°; O1-S2-C12-N13 108°; N4 on C5 equatorial; F6 on C5 axial | 0.0
2: O1-S2-N4-C5 44°; S2-N4-C5-F6 162°; O1-S2-C12-N13 20°; N4 on C5 equatorial; F6 on C5 axial | 1.1
3: O1-S2-N4-C5 -46°; S2-N4-C5-F6 -56°; O1-S2-C12-N13 -20°; N4 on C5 axial; F6 on C5 equatorial | 7.0
4: O1-S2-N4-C5 -179°; S2-N4-C5-F6 81°; O1-S2-C12-N13 -68°; N4 on C5 equatorial; F6 on C5 axial | 9.9

## O=S(=O)(N[C@@]1(F)CCCN[C@@]1(O)Cl)[C@@H]1CCCSCC1

1: O1-S2-N4-C5 163°; S2-N4-C5-F6 41°; N10-C11-O12-H29 -161°; O1-S2-C14-C15 55°; N4 on C5 equatorial; F6 on C5 axial; O12 on C11 equatorial; Cl13 on C11 axial; hydrogen bond O12-H···O3 1.73 Å | 0.0
2: O1-S2-N4-C5 30°; S2-N4-C5-F6 41°; N10-C11-O12-H29 -160°; O1-S2-C14-C15 175°; N4 on C5 equatorial; F6 on C5 axial; O12 on C11 equatorial; Cl13 on C11 axial; hydrogen bond O12-H···O1 1.73 Å | 3.2
3: O1-S2-N4-C5 149°; S2-N4-C5-F6 -78°; N10-C11-O12-H29 -54°; O1-S2-C14-C15 54°; N4 on C5 equatorial; F6 on C5 axial; O12 on C11 equatorial; Cl13 on C11 axial | 5.3
4: O1-S2-N4-C5 60°; S2-N4-C5-F6 60°; N10-C11-O12-H29 170°; O1-S2-C14-C15 180°; N4 on C5 equatorial; F6 on C5 axial; O12 on C11 equatorial; Cl13 on C11 axial; hydrogen bond O12-H···O1 1.79 Å | 5.7
5: O1-S2-N4-C5 -55°; S2-N4-C5-F6 -72°; N10-C11-O12-H29 99°; O1-S2-C14-C15 -59°; N4 on C5 equatorial; F6 on C5 axial; O12 on C11 equatorial; Cl13 on C11 axial | 12.4

## O=S(=O)(N[C@@]1(F)CCCN[C@]1(O)Cl)[C@@H]1CCCSCC1

1: O1-S2-N4-C5 152°; S2-N4-C5-F6 -77°; N10-C11-O12-H29 -45°; O1-S2-C14-C15 63°; N4 on C5 equatorial; F6 on C5 axial; O12 on C11 axial; Cl13 on C11 equatorial | 0.0
2: O1-S2-N4-C5 2°; S2-N4-C5-F6 -70°; N10-C11-O12-H29 -37°; O1-S2-C14-C15 173° | 14.7
3: O1-S2-N4-C5 47°; S2-N4-C5-F6 68°; N10-C11-O12-H29 -171°; O1-S2-C14-C15 -38°; hydrogen bond O12-H···O1 1.85 Å | 23.6
4: O1-S2-N4-C5 -25°; S2-N4-C5-F6 -59°; N10-C11-O12-H29 -37°; O1-S2-C14-C15 -59° | 23.8
5: O1-S2-N4-C5 170°; S2-N4-C5-F6 5°; N10-C11-O12-H29 -52°; O1-S2-C14-C15 51°; N4 on C5 equatorial; F6 on C5 axial; O12 on C11 axial; Cl13 on C11 equatorial | 33.5